# Geometry (computed, gas phase, Å, at the energy minimum)

## C[Si](C)(C)/C=C/C(=O)OCC(=O)O, C8H14O4Si

Rotational constants (GHz): 1.765, 0.239, 0.236

27
C[Si](C)(C)/C=C/C(=O)OCC(=O)O C8H14O4Si
O -3.430 1.543 4.469
C 0.785 0.288 -0.270
H 3.364 -1.537 -1.045
H 1.761 1.995 -2.831
C -3.028 1.065 3.277
H 1.601 0.821 -4.136
H -4.011 2.291 4.284
H 3.798 0.135 -1.394
C 1.217 1.107 -3.156
O -1.607 -0.591 2.250
H 3.646 -1.027 -2.710
O -0.207 1.169 2.299
H -1.331 0.140 4.172
C 0.439 -1.780 -2.474
H -0.705 -1.200 0.055
H 0.532 -2.600 -1.762
H 0.802 -2.138 -3.439
H 0.168 1.383 -3.272
H -2.710 -0.947 3.897
H -0.620 -1.545 -2.585
C -0.192 -0.318 0.417
H 1.214 1.169 0.206
C -2.125 -0.131 3.480
C 3.223 -0.720 -1.752
Si 1.417 -0.287 -1.932
O -3.364 1.518 2.221
C -0.635 0.198 1.731

## N#Cc1cc(-c2ccccc2)on1, C10H6N2O

Rotational constants (GHz): 3.059, 0.394, 0.349

19
N#Cc1cc(-c2ccccc2)on1 C10H6N2O
H -2.213 0.901 0.151
C 1.370 1.374 -2.518
C -2.186 -0.448 1.822
H -3.200 -0.220 2.117
N 3.196 1.916 -4.266
C 2.362 1.691 -3.496
H -1.872 -1.862 3.406
H 2.332 -0.131 -1.170
C 0.265 0.547 -0.834
C -0.325 -0.106 0.328
C -0.133 -1.661 2.163
H 0.451 -2.376 2.722
N 0.190 1.955 -2.570
C -1.635 0.185 0.716
C 0.423 -1.032 1.059
O -0.506 1.430 -1.503
C 1.483 0.468 -1.437
C -1.439 -1.370 2.546
H 1.438 -1.261 0.764